## Geometry (calculated, gas phase, Å, at the energy minimum)

25
C10H9NO5
H 3.719 -0.088 2.229
C 2.704 -0.097 1.861
C -0.962 0.768 -1.859
O 1.198 3.035 -0.458
C 0.936 0.931 0.573
O -0.043 0.339 -2.507
C 0.083 -0.119 0.900
H -0.940 -0.172 0.557
H 2.189 -1.974 2.811
H -1.689 -1.713 -2.349
C 0.566 -1.139 1.703
C 0.492 2.065 -0.296
C 2.245 0.937 1.059
H 2.886 1.764 0.790
H -1.005 2.870 -1.554
C -0.871 1.972 -0.953
H -3.383 -1.206 -2.599
O -1.463 -2.224 1.570
O -2.190 0.238 -1.852
H -1.662 1.934 -0.205
O 0.102 -3.133 2.762
H -2.099 -0.666 -3.721
C -2.343 -0.916 -2.692
N -0.334 -2.251 2.039
C 1.862 -1.154 2.193

Structure: COC(=O)CC(=O)c1cccc([N+](=O)[O-])c1

15
C5H7FO2
C -1.348 1.591 1.710
H 1.051 -1.460 0.144
H -1.884 0.509 -0.675
H 1.729 -0.033 -0.662
H 0.920 -1.994 -2.714
O -0.227 -0.501 -1.178
C -0.896 0.277 -0.300
C -0.464 0.739 0.876
C 1.619 -1.780 -1.888
H 0.517 0.505 1.261
F -1.718 0.914 2.872
H -2.262 1.851 1.177
C 1.073 -0.898 -0.793
H -0.848 2.504 2.031
O 2.738 -2.223 -1.859

Structure: O=CCO/C=C/CF

15
C5H7FO2
C -1.539 -0.434 1.843
F -1.917 -1.764 2.025
O 2.614 -0.637 -2.398
H -0.512 -0.328 2.184
C -1.674 -0.069 0.409
H 2.448 1.193 -0.288
H -2.637 -0.198 -0.063
H -2.195 0.167 2.472
C -0.679 0.416 -0.332
H 1.553 -1.428 -0.871
H -0.812 0.675 -1.376
C 1.938 -0.543 -1.407
O 0.559 0.668 0.183
C 1.571 0.794 -0.795
H 1.284 1.488 -1.588

Structure: O=CCO/C=C\CF

51
C20H27NO2S
H -7.396 -1.175 -0.987
C -5.933 0.345 -1.514
H -0.234 -1.940 0.617
H 5.226 0.229 0.914
O -3.868 1.538 -1.980
C 4.417 0.760 0.413
C -2.314 -0.231 -2.326
C -4.621 0.375 -2.278
H -5.810 0.936 -0.605
C 4.432 1.263 3.468
C -3.688 -0.769 -1.908
H -5.843 -1.398 -0.209
C -6.321 -1.089 -1.138
H -1.593 -0.610 -0.369
H 2.616 1.776 2.416
H 3.611 -2.119 3.105
H 3.589 2.742 0.409
H 2.399 0.775 -1.373
H -6.721 0.804 -2.108
C 4.239 2.143 1.050
C -2.582 1.279 -2.536
H -1.852 1.907 -2.033
S -5.934 -2.301 -2.429
C 0.692 -1.382 0.578
C 0.002 -0.266 -1.596
H 5.464 1.133 3.126
H -3.704 -0.856 -0.817
C 3.825 -0.104 3.784
H 2.791 0.035 4.111
H -1.976 -0.673 -3.262
H -4.811 0.330 -3.360
C 1.645 -1.572 1.569
C 3.851 -1.151 2.663
H -3.620 -2.931 -2.062
H 4.499 1.806 4.412
C -4.119 -2.085 -2.532
C 3.150 -0.045 0.469
H 1.438 -2.259 2.380
H 4.720 0.886 -0.627
C 2.874 -0.909 1.540
H 3.614 3.150 2.815
H 4.365 -0.526 4.635
H -3.877 -2.091 -3.594
H 5.210 2.643 1.071
H -2.584 1.513 -3.604
C 2.195 0.126 -0.530
N -1.308 -0.528 -1.329
C 3.653 2.120 2.459
C 0.965 -0.521 -0.484
O 0.359 0.150 -2.688
H 4.867 -1.235 2.275

Structure: O=C(N[C@@H]1CO[C@@H]2CCSC[C@@H]12)c1ccc2c(c1)CCCCCC2

51
C20H27NO2S
H 0.929 -5.385 4.664
H 1.060 -1.535 5.115
H -3.449 1.283 -2.673
H 2.228 -0.427 0.747
C -3.065 2.952 -3.971
H 0.345 2.998 -4.768
H 2.012 -0.594 3.983
C 1.175 -4.323 4.621
H -3.071 4.046 -3.918
S 3.252 -2.443 4.705
C -0.567 3.455 -4.377
H -1.451 1.518 -4.057
H -1.827 2.252 -5.594
N 1.486 -1.082 0.911
H 2.251 -3.928 0.469
H 2.829 -2.183 1.998
C 0.248 -0.763 0.450
H 0.599 4.517 -2.914
C 0.711 -3.772 3.287
C 0.166 0.459 -0.410
C -1.077 1.075 -0.530
H 0.618 -3.831 5.421
H -0.766 4.338 -4.990
C 2.673 -4.171 4.835
C -0.163 2.748 -2.001
H 0.509 -3.560 0.613
C 1.765 -2.221 1.762
C 1.713 -1.610 4.246
C 1.080 2.126 -1.881
H 2.227 0.522 -1.062
C 1.253 0.994 -1.099
C -1.719 2.465 -4.530
C -1.262 2.213 -1.312
H -1.911 0.640 0.005
H -1.124 4.560 -2.610
H 3.204 -4.752 4.085
C 1.466 -3.582 1.138
C 0.981 -2.263 3.084
O -0.744 -1.424 0.721
H 0.032 -1.750 2.940
C -2.644 2.813 -1.397
O 1.424 -4.453 2.253
H -4.506 2.656 -2.423
H -3.854 2.685 -4.675
H -0.358 -3.966 3.162
C -3.468 2.374 -2.614
H -3.187 2.512 -0.500
H 1.925 2.535 -2.423
C -0.310 3.914 -2.936
H -2.591 3.903 -1.372
H 2.951 -4.535 5.822

Structure: O=C(N[C@@H]1CO[C@H]2CCSC[C@H]21)c1ccc2c(c1)CCCCCC2

29
C10H12N6O
H 2.989 -2.769 0.074
H -0.966 0.029 -2.062
H 2.239 1.643 1.495
H -3.166 1.254 -0.677
C -1.790 -1.103 -0.524
N 1.325 -0.207 -2.076
C -0.557 0.218 1.199
N 0.068 -0.596 2.119
H -0.281 3.272 0.349
H 0.666 2.440 -0.907
N 3.226 -1.208 -1.236
C 0.249 1.251 0.833
H 0.490 -2.680 0.061
O -1.280 1.922 -0.857
C 1.243 -0.042 2.304
H -2.762 -1.219 -1.005
H -2.538 2.042 0.784
C 1.082 -2.013 -0.544
N 1.407 1.084 1.550
H -1.554 -2.052 -0.045
C 2.451 -2.050 -0.529
C -0.110 2.311 -0.152
H -2.625 -0.307 1.284
N 2.635 -0.309 -1.996
C -2.293 1.354 -0.032
C 0.525 -1.030 -1.366
N -0.809 -0.834 -1.560
C -1.876 -0.000 0.549
H 2.012 -0.402 2.965

Structure: c1cc(NC[C@@H]2COCc3[nH]cnc32)nnn1